**Calculated tautomers (gas phase, 298.15 K, from a machine-learned potential, ±0.4 kcal/mol)**

tautomer A          tautomer B        ΔH (A to B) (kcal/mol)  ΔG (A to B) (kcal/mol)
CN=C(O)OCC(C)C      CNC(=O)OCC(C)C    -19.2                   -19.7
O=C(O)C1=NC(=S)CS1  O=C(O)c1nc(S)cs1  -11.8                   -12.4